# Enthalpies of homolysis (computed, gas phase, 298.15 K, some bonds left out, machine-learned potential, ±0.02 eV)

## CN=CC1CCC1

bond: radicals formed; enthalpy of homolysis (eV)
C-H: CN=CC1[CH]CC1 + [H]; 4.361
C-H: CN=CC1C[CH]C1 + [H]; 4.344
C-H: CN=[C]C1CCC1 + [H]; 4.180
C-C: [CH]=NC + [CH]1CCC1; 3.937
C-H: [CH2]N=CC1CCC1 + [H]; 3.852
C-H: CN=C[C]1CCC1 + [H]; 3.782
C-N: [CH3] + [N]=CC1CCC1; 3.216

## C=CCOC=CNC(C)=O

C-H: C=CCO[C]=CNC(C)=O + [H]; 4.845
C-H: [CH]=CCOC=CNC(C)=O + [H]; 4.836
C-N: [CH]=COCC=C + CC([NH])=O; 4.778
C-H: C=[C]COC=CNC(C)=O + [H]; 4.769
C-H: C=CCOC=[C]NC(C)=O + [H]; 4.765
C-O: C=CC[O] + [CH]=CNC(C)=O; 4.381
C-C: [CH]=C + [CH2]OC=CNC(C)=O; 4.242
C-H: [CH2]C(=O)NC=COCC=C + [H]; 4.241
N-H: C=CCOC=C[N]C(C)=O + [H]; 3.935
C-C: C=CCOC=CN[C]=O + [CH3]; 3.867
C-H: C=C[CH]OC=CNC(C)=O + [H]; 3.535
C-N: C=CCOC=C[NH] + C[C]=O; 3.449
C-O: [CH2]C=C + CC(=O)NC=C[O]; 1.659

## Cc1ccc(CC(=O)CC(N)=O)cc1

N-H: Cc1ccc(CC(=O)CC([NH])=O)cc1 + [H]; 4.944
C-H: Cc1[c]cc(CC(=O)CC(N)=O)cc1 + [H]; 4.885
C-H: Cc1c[c]c(CC(=O)CC(N)=O)cc1 + [H]; 4.882
C-C: [CH3] + NC(=O)CC(=O)Cc1cc[c]cc1; 4.498
C-N: Cc1ccc(CC(=O)C[C]=O)cc1 + [NH2]; 4.350
C-C: Cc1cc[c]cc1 + [CH2]C(=O)CC(N)=O; 4.217
C-H: Cc1ccc(CC(=O)[CH]C(N)=O)cc1 + [H]; 3.949
C-H: [CH2]c1ccc(CC(=O)CC(N)=O)cc1 + [H]; 3.889
C-H: Cc1ccc([CH]C(=O)CC(N)=O)cc1 + [H]; 3.590
C-C: [CH2]C(=O)Cc1ccc(C)cc1 + N[C]=O; 3.583
C-C: Cc1ccc(C[C]=O)cc1 + [CH2]C(N)=O; 3.558
C-C: [CH2]c1ccc(C)cc1 + NC(=O)C[C]=O; 3.174

## C=CC1CCCC(Br)C1

C-H: [CH]=CC1CCCC(Br)C1 + [H]; 4.819
C-H: C=[C]C1CCCC(Br)C1 + [H]; 4.692
C-C: [CH]=C + BrC1C[CH]CCC1; 4.326
C-H: C=CC1[CH]CCC(Br)C1 + [H]; 4.325
C-H: C=CC1C[CH]CC(Br)C1 + [H]; 4.293
C-H: C=CC1CCC[C](Br)C1 + [H]; 4.230
C-H: C=CC1CC[CH]C(Br)C1 + [H]; 4.173
C-H: C=C[C]1CCCC(Br)C1 + [H]; 3.629
C-Br: C=CC1C[CH]CCC1 + [Br]; 3.127

## C=CCNC(=O)CC

C-H: [CH]=CCNC(=O)CC + [H]; 4.815
C-H: C=[C]CNC(=O)CC + [H]; 4.740
N-H: C=CC[N]C(=O)CC + [H]; 4.678
C-H: [CH2]CC(=O)NCC=C + [H]; 4.392
C-N: C=CC[NH] + CC[C]=O; 4.172
C-C: [CH]=C + [CH2]NC(=O)CC; 4.062
C-H: C=CCNC(=O)[CH]C + [H]; 4.053
C-C: C=CCN[C]=O + [CH2]C; 3.776
C-C: [CH2]C(=O)NCC=C + [CH3]; 3.747
C-N: [CH2]C=C + CCC([NH])=O; 3.481
C-H: C=C[CH]NC(=O)CC + [H]; 3.430

## CC(Cl)CO

O-H: CC(Cl)C[O] + [H]; 4.615
C-H: [CH2]C(Cl)CO + [H]; 4.405
C-H: C[C](Cl)CO + [H]; 4.240
C-O: [CH2]C(C)Cl + [OH]; 4.132
C-H: CC(Cl)[CH]O + [H]; 4.104
C-C: [CH3] + OC[CH]Cl; 3.932
C-Cl: C[CH]CO + [Cl]; 3.767
C-C: C[CH]Cl + [CH2]O; 3.749

## CSc1cccc(C(C)(C)C)c1N

C-H: CSc1c[c]cc(C(C)(C)C)c1N + [H]; 4.910
C-H: CSc1[c]ccc(C(C)(C)C)c1N + [H]; 4.907
C-H: CSc1cc[c]c(C(C)(C)C)c1N + [H]; 4.764
C-N: CSc1[c]c(C(C)(C)C)ccc1 + [NH2]; 4.328
C-H: [CH2]C(C)(C)c1cccc(SC)c1N + [H]; 4.269
C-H: [CH2]Sc1cccc(C(C)(C)C)c1N + [H]; 4.122
C-C: CSc1ccc[c]c1N + C[C](C)C; 4.085
N-H: CSc1cccc(C(C)(C)C)c1[NH] + [H]; 3.868
C-S: C[S] + CC(C)(C)c1ccc[c]c1N; 3.827
C-C: CSc1cccc([C](C)C)c1N + [CH3]; 3.247
C-S: [CH3] + CC(C)(C)c1cccc([S])c1N; 2.712

## CN(CCN)C(=O)Cc1ccccc1

C-H: CN(CCN)C(=O)Cc1cc[c]cc1 + [H]; 4.904
C-H: CN(CCN)C(=O)Cc1c[c]ccc1 + [H]; 4.885
C-H: CN(CCN)C(=O)Cc1[c]cccc1 + [H]; 4.876
C-C: [CH2]C(=O)N(C)CCN + [c]1ccccc1; 4.375
N-H: CN(CC[NH])C(=O)Cc1ccccc1 + [H]; 4.354
C-H: [CH2]N(CCN)C(=O)Cc1ccccc1 + [H]; 4.078
C-H: CN([CH]CN)C(=O)Cc1ccccc1 + [H]; 4.072
C-N: C[N]CCN + O=[C]Cc1ccccc1; 3.977
C-N: C[N]C(=O)Cc1ccccc1 + [CH2]CN; 3.972
C-H: CN(C[CH]N)C(=O)Cc1ccccc1 + [H]; 3.953
C-N: [CH3] + NCC[N]C(=O)Cc1ccccc1; 3.847
C-N: [CH2]CN(C)C(=O)Cc1ccccc1 + [NH2]; 3.801
C-H: CN(CCN)C(=O)[CH]c1ccccc1 + [H]; 3.794
C-C: [CH2]N(C)C(=O)Cc1ccccc1 + [CH2]N; 3.317
C-C: CN([C]=O)CCN + [CH2]c1ccccc1; 3.225